Geometry, computed (gas phase, Å, at the energy minimum)

29
C12H13ClO2S
H -0.665 0.560 -2.222
C 2.039 0.075 -1.717
C -2.260 0.487 0.144
H -3.418 0.263 3.653
H -3.398 1.676 2.565
H -0.758 -1.195 -2.384
H -3.039 0.167 -1.877
Cl 5.888 0.307 -0.691
H -2.651 1.503 0.097
H 3.899 0.546 -2.699
C 1.414 -0.292 -0.528
C 4.173 0.078 -0.629
C -0.070 -0.482 -0.428
C 2.202 -0.477 0.611
C -2.931 0.720 2.796
O -2.419 -1.637 1.718
C 3.576 -0.294 0.569
H 1.732 -0.762 1.542
H -1.865 0.841 2.970
C -0.772 0.505 0.495
O -0.269 1.204 1.337
H 4.182 -0.436 1.451
H 1.459 0.215 -2.618
H -2.710 -1.309 -0.971
H -0.293 -1.455 0.033
S -3.198 -0.407 1.429
C -2.354 -0.298 -1.172
C -0.912 -0.366 -1.698
C 3.417 0.262 -1.776
SMILES: C[S@](=O)[C@@H]1CC[C@@H](c2ccc(Cl)cc2)C1=O

29
C12H13FO2S
C -3.631 -0.017 -1.573
C 0.848 0.924 0.613
C -3.814 0.528 -0.318
H -0.246 -1.793 2.241
C -2.414 -0.528 -1.988
H -0.635 0.582 2.044
H 1.724 -0.527 2.957
H 2.871 0.943 1.413
C -2.729 0.555 0.553
H -4.780 0.919 -0.037
H 0.366 -1.887 0.586
C -1.490 0.046 0.174
F -4.672 -0.049 -2.424
C 2.158 0.235 0.993
O 0.765 1.977 0.032
H -0.378 -0.877 -1.419
O 1.954 -1.224 -1.245
C -0.324 0.083 1.119
H -2.316 -0.939 -2.981
C 1.736 -0.899 1.931
H 3.992 1.652 -0.783
H -2.853 0.983 1.539
H 2.382 1.553 -1.563
C -1.341 -0.493 -1.106
H 3.793 0.720 -2.292
S 2.983 -0.485 -0.470
H 2.419 -1.748 1.894
C 0.316 -1.262 1.476
C 3.314 1.030 -1.366
SMILES: C[S@](=O)[C@@H]1CC[C@H](c2ccc(F)cc2)C1=O

26
C10H12O2S2
C -1.449 -1.944 -1.031
H -0.446 4.774 0.463
H 0.148 3.937 -0.998
H 0.609 1.611 -1.093
C 0.566 1.280 -0.056
S 0.412 -3.256 0.122
H -2.163 -1.170 -1.270
C 1.655 0.298 0.364
H 1.526 -1.433 1.712
C -0.747 0.584 0.283
C -1.326 -3.168 -1.744
O 2.082 3.282 0.843
C -0.356 -3.976 -1.228
H -1.927 -3.432 -2.600
H -0.046 -4.950 -1.568
H 2.567 0.810 0.663
S 0.694 2.788 0.994
H 0.988 0.088 2.413
H -1.320 3.333 -0.149
C 1.002 -0.504 1.497
H 1.889 -0.358 -0.474
C -0.572 -1.844 0.015
H -1.149 -0.859 1.829
O -1.849 1.011 0.037
C -0.351 3.815 -0.038
C -0.437 -0.720 1.015
SMILES: C[S@](=O)[C@H]1CC[C@H](c2cccs2)C1=O

26
C10H12O2S2
C 0.718 1.887 -1.246
S -1.782 0.874 -1.697
H -0.230 1.836 0.698
H -1.764 -1.419 -2.331
C 0.753 1.638 0.266
O -2.084 2.110 -2.454
H 1.732 1.951 -1.644
C 1.468 -1.407 2.396
H 1.210 -2.620 4.233
H -1.813 -0.309 -3.744
H 2.480 -1.670 2.127
H 0.267 0.408 -2.847
O 0.244 -1.653 -1.035
C 0.429 -0.477 -0.851
C 0.780 -1.926 3.528
C 0.041 0.642 -1.807
H 1.474 2.264 0.785
C -2.201 -0.514 -2.748
H 2.158 0.006 0.240
H 0.188 2.795 -1.526
C -0.491 -1.441 3.629
S -0.855 -0.354 2.356
H -3.286 -0.579 -2.770
C 1.081 0.146 0.392
H -1.228 -1.652 4.384
C 0.712 -0.537 1.663
SMILES: C[S@](=O)[C@H]1CC[C@@H](c2cccs2)C1=O

30
C10H18OS
C 0.112 0.325 0.880
O 2.116 -0.149 -0.451
H -1.265 -2.685 -0.182
H 0.818 0.211 -4.310
H 1.574 -2.024 0.948
C 1.160 0.554 -0.210
H 1.743 2.404 -1.196
C -0.403 -1.122 1.027
H -0.022 -1.754 -1.017
H -0.771 3.273 -0.552
H -1.629 -1.065 -0.777
H 1.557 -0.389 -2.807
H -1.299 -0.684 2.958
H 1.015 -1.648 2.581
H 0.422 3.103 0.736
H -1.905 -2.151 2.186
C -0.141 2.559 -0.025
H -1.432 1.733 1.539
C -1.582 -1.126 2.001
C 1.252 0.498 -3.355
H -2.434 -0.572 1.607
C 0.842 1.845 -0.947
H -1.695 1.057 -0.066
C -0.933 1.417 0.625
H 0.335 -3.030 1.719
C -0.857 -1.683 -0.320
H 0.639 0.579 1.811
H 2.115 1.137 -3.528
C 0.703 -2.009 1.599
S -0.036 1.396 -2.474
SMILES: CS[C@H]1CC[C@@H](C(C)(C)C)C1=O

21
C7H9F3OS
C -0.869 0.083 -0.442
H -0.020 3.453 1.750
H 1.487 -2.286 -0.758
C 0.320 0.881 -0.941
H -0.626 3.484 0.082
H 1.592 -1.120 0.561
O -1.989 0.500 -0.291
C 1.103 -1.340 -0.387
H 2.350 0.181 -1.372
F -2.193 -2.054 1.187
F -0.340 -3.142 1.328
H -1.237 2.268 1.227
S 1.007 1.762 0.493
C -0.368 2.842 0.920
C -0.869 -1.924 1.127
H 1.083 -0.506 -2.388
F -0.489 -1.158 2.154
C -0.413 -1.363 -0.195
C 1.324 -0.184 -1.374
H 0.035 1.594 -1.712
H -0.890 -1.970 -0.969
SMILES: CS[C@H]1CC[C@@H](C(F)(F)F)C1=O